A molecule relaxed and distorted: calculated positions (Å); atoms in the order of the SMILES, hydrogens last

CC(=O)Nn1cccc1:

Relaxed:
atom,x (Å),y (Å),z (Å)
C1,1.663,-1.345,0.146
C2,0.517,-1.754,1.029
O3,0.515,-2.734,1.740
N4,-0.586,-0.929,1.006
N5,-0.678,0.187,0.218
C6,-1.134,0.199,-1.079
C7,-1.025,1.485,-1.539
C8,-0.484,2.275,-0.484
C9,-0.278,1.447,0.588
H10,2.459,-2.070,0.274
H11,2.016,-0.349,0.409
H12,1.352,-1.314,-0.897
H13,-1.376,-1.174,1.579
H14,-1.487,-0.706,-1.538
H15,-1.306,1.826,-2.520
H16,-0.276,3.330,-0.511
H17,0.109,1.626,1.575

10.1 kcal/mol higher:
atom,x (Å),y (Å),z (Å)
C1,1.606,-1.326,0.140
C2,0.511,-1.780,1.059
O3,0.507,-2.736,1.701
N4,-0.594,-0.944,1.001
N5,-0.691,0.174,0.224
C6,-1.117,0.205,-1.090
C7,-1.029,1.463,-1.541
C8,-0.527,2.265,-0.477
C9,-0.260,1.446,0.592
H10,2.503,-2.049,0.259
H11,2.033,-0.347,0.369
H12,1.366,-1.328,-0.892
H13,-1.363,-1.161,1.567
H14,-1.451,-0.717,-1.528
H15,-1.338,1.825,-2.524
H16,-0.275,3.365,-0.490
H17,0.128,1.616,1.594